# Computed geometry and vibrations (gas phase, Å, at the energy minimum)

## COC/C=N\CC(=O)O, C5H9NO3

18
C5H9NO3
H -0.1873 -1.8389 -0.0114
H -1.2524 0.0146 -0.8480
C -1.0217 0.8740 -0.2057
C -0.6644 2.0811 -2.1696
C 0.9544 -2.5725 1.6173
O -1.2451 2.0835 -0.8805
C 0.3892 0.7729 0.3133
H 0.4171 1.9244 -2.1252
H -0.8642 3.0516 -2.6118
N 0.9256 -0.2483 0.8441
C 0.1395 -1.4660 0.9616
H -0.7548 -1.3175 1.5704
O 2.1973 -2.2242 1.9558
H -1.1070 1.2989 -2.7924
O 0.5050 -3.6672 1.8086
H 2.2981 -1.2920 1.6887
H 0.9845 1.6806 0.2458
H -1.7136 0.8450 0.6388

Frequencies (harmonic, cm-1): 30, 59, 77, 117, 147, 195, 254, 344, 418, 440, 510, 567, 599, 694, 771, 810, 900, 971, 999, 1007, 1061, 1090, 1165, 1186, 1231, 1243, 1253, 1319, 1341, 1358, 1407, 1434, 1443, 1469, 1488, 1504, 1515, 1723, 1851, 2990, 3003, 3038, 3062, 3070, 3088, 3124, 3154, 3580
Zero-point energy: 383 kJ/mol
Entropy at 298.15 K (vibrations below 60 cm^-1 counted as 60): 414.1 J/(mol K)
Rotational constants (GHz): 5.181, 0.594, 0.564

## CN([C@H]1[C@H](/C=N/O)[C@@H]1P(C)C)[C@H]1CCCCCS1, C13H25N2OPS

43
C13H25N2OPS
H -0.3047 -3.5091 -3.1745
H 0.8626 3.6350 3.3751
H -0.6329 -0.7187 3.2041
H 0.7737 -0.9871 -1.8315
C -0.8130 -1.4247 2.3958
C -1.9398 -0.7885 -1.1240
H 1.0730 -0.4369 0.6255
C 1.9536 0.9960 3.9101
H 1.5997 4.1366 1.8399
H -2.7878 -0.2296 -0.7237
C 0.9525 1.8568 -0.8272
H 2.6121 3.9170 3.2675
H -1.7208 -1.9834 2.6188
P 2.0374 1.7874 2.2555
H -1.2201 -0.0440 -1.4629
C 1.7415 3.5340 2.7363
N -0.9942 -0.6873 1.1508
H -1.0298 1.7426 0.0101
C -0.0095 1.4450 0.2017
C 0.3665 1.3655 1.6748
H 2.0094 1.6240 -0.7184
H -1.8448 -2.0675 -4.3557
H 0.0295 -2.1260 2.3474
H 1.0571 1.2921 4.4578
C -1.3703 -1.5685 0.0531
S -0.0603 -2.7747 -0.4341
H -2.5919 -2.6661 -1.9917
H 2.8317 1.2767 4.4910
C -2.3783 -1.6448 -2.3174
H -0.4575 1.6164 2.3366
H -1.1114 -0.6198 -3.7005
H -3.3140 -1.2394 -2.7047
H 1.1409 3.2109 -3.4551
H -2.1558 -2.2180 0.4435
C -0.0839 -2.4405 -3.2126
C 0.1633 0.1111 0.8763
N 0.5218 2.4669 -1.8616
O 1.5817 2.7426 -2.7432
H 0.5861 -2.2837 -4.0622
H 1.6705 -2.4870 -1.9615
C -1.3672 -1.6571 -3.4637
H 1.9584 -0.0872 3.7929
C 0.6647 -2.0673 -1.9383

Frequencies (harmonic, cm-1): 27, 32, 39, 54, 67, 92, 118, 135, 150, 166, 171, 197, 201, 213, 226, 240, 247, 255, 263, 286, 291, 317, 329, 368, 376, 393, 422, 476, 479, 507, 522, 566, 576, 641, 688, 690, 730, 752, 781, 822, 834, 845, 868, 889, 896, 911, 933, 952, 966, 975, 981, 988, 998, 1001, 1025, 1069, 1078, 1084, 1101, 1126, 1135, 1144, 1155, 1178, 1206, 1209, 1211, 1222, 1253, 1266, 1280, 1286, 1301, 1314, 1316, 1317, 1329, 1331, 1359, 1384, 1393, 1399, 1405, 1420, 1453, 1465, 1466, 1468, 1477, 1479, 1482, 1483, 1490, 1494, 1497, 1513, 1520, 1692, 2983, 3016, 3022, 3025, 3025, 3031, 3045, 3049, 3055, 3058, 3064, 3076, 3080, 3083, 3099, 3106, 3110, 3113, 3118, 3124, 3124, 3126, 3126, 3196, 3845
Zero-point energy: 974 kJ/mol
Entropy at 298.15 K (vibrations below 60 cm^-1 counted as 60): 626.1 J/(mol K)
Rotational constants (GHz): 0.469, 0.231, 0.180

## COc1ccc(/C=C/c2c[nH]nn2)c(P(C)C)c1, C13H16N3OP

34
C13H16N3OP
H -1.0014 2.3381 0.7805
H -0.8727 -2.4677 -0.0356
H 4.3142 2.9891 3.2745
C 0.1627 -2.8035 -0.0620
C 2.2272 0.2630 0.6255
N -5.8133 -0.2130 -1.6423
C 1.0081 2.1615 1.4776
C -0.1020 1.7375 0.7543
H -5.5926 -1.0274 -3.4882
C 3.3193 2.9039 2.8510
C -3.6851 0.0304 -1.2364
C 1.1169 -0.1690 -0.0888
C 2.8217 -2.3529 -0.7727
H 3.1021 3.7893 2.2513
H 0.5518 -2.8340 0.9560
H 3.1601 -0.2811 0.6045
O 3.3346 1.7366 2.0522
H 0.9477 3.0659 2.0627
C -0.0789 0.5866 -0.0302
C 2.1816 1.4193 1.4064
H 2.5865 2.8220 3.6555
H -2.7683 0.9055 0.4943
C -1.2603 0.1763 -0.7939
N -4.9559 0.2068 -0.7603
H -3.0496 -0.8252 -3.2214
C -2.5326 0.4147 -0.4416
H 3.5913 -1.7305 -1.2263
H 3.0174 -2.4549 0.2952
P 1.1558 -1.6783 -1.1278
H 0.1881 -3.8064 -0.4883
H -1.0639 -0.3715 -1.7117
C -3.7796 -0.5309 -2.4909
H 2.8759 -3.3389 -1.2338
N -5.1070 -0.6611 -2.6896

Frequencies (harmonic, cm-1): 28, 39, 47, 56, 80, 106, 112, 143, 158, 191, 204, 232, 244, 257, 268, 279, 285, 320, 337, 370, 419, 468, 477, 520, 567, 579, 601, 680, 683, 703, 724, 732, 740, 752, 795, 819, 832, 846, 871, 885, 894, 901, 925, 960, 969, 983, 997, 1036, 1064, 1075, 1096, 1131, 1161, 1182, 1212, 1223, 1228, 1263, 1272, 1310, 1315, 1324, 1329, 1332, 1351, 1367, 1442, 1466, 1470, 1476, 1479, 1484, 1492, 1507, 1513, 1517, 1588, 1609, 1644, 1697, 3022, 3028, 3030, 3091, 3117, 3117, 3125, 3129, 3130, 3159, 3177, 3184, 3206, 3221, 3286, 3671
Zero-point energy: 714 kJ/mol
Entropy at 298.15 K (vibrations below 60 cm^-1 counted as 60): 575.6 J/(mol K)
Rotational constants (GHz): 0.624, 0.184, 0.147

## CP(C)[C@H]1CC[C@H]1c1ccc(Cl)cc1, C12H16ClP

30
C12H16ClP
H -2.8754 -1.7995 -0.4103
H -0.4925 -3.4699 2.3092
C 1.4396 1.5472 -1.2191
H -1.1177 1.7647 0.9811
Cl 3.0267 4.2375 1.2598
C -0.6949 -1.2309 -0.6930
H -2.3137 -1.7164 -2.0906
C -0.6822 0.2259 -1.2679
H 1.7316 1.0347 -2.1271
C 1.3498 -1.3056 1.2539
H 3.2826 2.6566 -1.0842
C -2.2169 0.2459 -1.1143
H -1.7683 -3.4188 1.0969
H -2.7875 0.7434 -1.8950
C 1.9403 3.1062 0.5244
H -0.0220 -1.9358 -1.1875
H -0.4387 0.1498 -2.3299
C -0.1626 1.9545 0.5135
H -0.0909 -3.7203 0.5990
C 0.7029 2.8685 1.1048
H -2.5176 0.6365 -0.1440
H 1.8150 -1.9752 0.5274
H 1.7138 -0.2925 1.0898
C 2.3188 2.4537 -0.6410
P -0.4828 -1.3493 1.1347
H 1.6454 -1.6146 2.2563
H 0.4240 3.3901 2.0083
C 0.1930 1.2744 -0.6519
C -2.1927 -1.2961 -1.0931
C -0.7273 -3.1645 1.2899

Frequencies (harmonic, cm-1): 36, 56, 67, 104, 131, 166, 178, 189, 205, 230, 255, 273, 291, 316, 354, 412, 416, 484, 532, 589, 642, 678, 701, 708, 728, 735, 772, 828, 839, 840, 876, 882, 908, 931, 949, 959, 966, 980, 996, 1029, 1035, 1047, 1081, 1121, 1126, 1184, 1200, 1218, 1232, 1250, 1263, 1274, 1297, 1310, 1315, 1326, 1330, 1380, 1441, 1466, 1467, 1476, 1481, 1485, 1504, 1533, 1618, 1645, 3020, 3024, 3031, 3047, 3060, 3075, 3108, 3110, 3112, 3128, 3130, 3135, 3173, 3200, 3210, 3215
Zero-point energy: 653 kJ/mol
Entropy at 298.15 K (vibrations below 60 cm^-1 counted as 60): 505.3 J/(mol K)
Rotational constants (GHz): 1.088, 0.290, 0.258